**Vibrations of O/N=C/[C@@H]1CCC[C@H](/N=C/C2CCCC2)[C@@H]1B(O)O, C13H23BN2O3 (calculated, isolated molecules, harmonic)**

Harmonic vibrations (cm^-1): 20, 36, 48, 66, 70, 87, 100, 116, 138, 143, 177, 192, 225, 243, 283, 308, 327, 338, 364, 376, 396, 408, 437, 455, 480, 499, 584, 606, 614, 641, 659, 702, 761, 771, 785, 839, 852, 857, 871, 884, 903, 908, 919, 926, 946, 952, 967, 975, 990, 1013, 1026, 1035, 1055, 1066, 1075, 1091, 1104, 1108, 1125, 1147, 1160, 1183, 1193, 1196, 1224, 1233, 1235, 1258, 1281, 1288, 1292, 1299, 1316, 1320, 1328, 1330, 1336, 1343, 1354, 1355, 1381, 1381, 1396, 1402, 1411, 1430, 1438, 1441, 1488, 1493, 1494, 1497, 1499, 1506, 1522, 1706, 1726, 2946, 2959, 2982, 3002, 3020, 3026, 3043, 3044, 3053, 3056, 3062, 3071, 3072, 3082, 3092, 3100, 3105, 3107, 3112, 3124, 3509, 3845, 3850
Zero-point energy: 228.9 kcal/mol
Entropy at 298.15 K (vibrations below 60 cm^-1 counted as 60): 591.8 J/(mol K)
Rotational constants (GHz): 0.845, 0.180, 0.168